**Isomers of C11H9BrFNO (calculated, isolated molecules, 298.15 K, from a machine-learned potential, ±1 kJ/mol)**

isomer: enthalpy above the lowest of these (kJ/mol)
NC(=O)/C=C\C=C/c1ccc(F)c(Br)c1: 17
NC(=O)/C=C/C=C\c1ccc(F)c(Br)c1: 11
NC(=O)/C=C\C=C\c1ccc(F)c(Br)c1: 3
NC(=O)/C=C/C=C/c1ccc(F)c(Br)c1: 0